Tautomeric equilibria, calculated (gas phase, 298.15 K, machine-learned potential, ±0.6 kcal/mol)

| tautomer A | tautomer B | ΔH (A to B) (kcal/mol) | ΔG (A to B) (kcal/mol) |
| --- | --- | --- | --- |
| C=C(O)NC(C)(C)CO | CC(=O)NC(C)(C)CO | -27.6 | -28.4 |
| CC(O)=NC(C)(C)CO | CC(=O)NC(C)(C)CO | -15.0 | -15.4 |
| CC(=O)N=C1Cc2ccc(N)cc2O1 | CC(=O)Nc1cc2ccc(N)cc2o1 | -6.1 | -6.4 |
| C=C(O)N=C1Cc2ccc(N)cc2O1 | CC(=O)Nc1cc2ccc(N)cc2o1 | -23.6 | -24.4 |
| CC(O)=Nc1cc2ccc(N)cc2o1 | CC(=O)Nc1cc2ccc(N)cc2o1 | -7.0 | -7.8 |
| C=C(O)Nc1cc2ccc(N)cc2o1 | CC(=O)Nc1cc2ccc(N)cc2o1 | -23.8 | -24.2 |